Calculated isomers (isolated molecules, 298.15 K)

**C10H10S (±2 kJ/mol)**

{"isomer": "c1ccc2c(c1)S[C@H]1CC[C@@H]21", "delta_h_relative_to_the_lowest_isomer_listed_kj_per_mol": 0}
{"isomer": "C=C(S)/C=C/c1ccccc1", "delta_h_relative_to_the_lowest_isomer_listed_kj_per_mol": 39}
{"isomer": "C=C/C=C/C=C/c1cccs1", "delta_h_relative_to_the_lowest_isomer_listed_kj_per_mol": 92}
{"isomer": "Cc1ccc(C=C=CS)cc1", "delta_h_relative_to_the_lowest_isomer_listed_kj_per_mol": 96}
{"isomer": "CC#Cc1cccc(SC)c1", "delta_h_relative_to_the_lowest_isomer_listed_kj_per_mol": 99}
{"isomer": "CC#Cc1ccc(SC)cc1", "delta_h_relative_to_the_lowest_isomer_listed_kj_per_mol": 103}
{"isomer": "C#CC[C@H](S)c1ccccc1", "delta_h_relative_to_the_lowest_isomer_listed_kj_per_mol": 120}
{"isomer": "CC#C/C=C\\Cc1cccs1", "delta_h_relative_to_the_lowest_isomer_listed_kj_per_mol": 169}
{"isomer": "SC1=C[C@H]1Cc1ccccc1", "delta_h_relative_to_the_lowest_isomer_listed_kj_per_mol": 184}
{"isomer": "S[C@H]1C=C1Cc1ccccc1", "delta_h_relative_to_the_lowest_isomer_listed_kj_per_mol": 186}
{"isomer": "C(=Cc1cccs1)=CC1CC1", "delta_h_relative_to_the_lowest_isomer_listed_kj_per_mol": 205}
{"isomer": "C1=C(c2cccs2)[C@H]1C1CC1", "delta_h_relative_to_the_lowest_isomer_listed_kj_per_mol": 280}

**C18H34BrNOS (±1.3 kJ/mol)**

{"isomer": "Br[C@H]1CCNC[C@H](CCOCCC[C@@H]2CCCCCSC2)C1", "delta_h_relative_to_the_lowest_isomer_listed_kj_per_mol": 0}
{"isomer": "Br[C@H]1CCNC[C@@H](CCOCCC[C@@H]2CCCCCSC2)C1", "delta_h_relative_to_the_lowest_isomer_listed_kj_per_mol": 1}
{"isomer": "Br[C@H]1CCNC[C@@H](CCOCCC[C@H]2CCCCCSC2)C1", "delta_h_relative_to_the_lowest_isomer_listed_kj_per_mol": 3}
{"isomer": "Br[C@H]1CCNC[C@H](CCOCCC[C@H]2CCCCCSC2)C1", "delta_h_relative_to_the_lowest_isomer_listed_kj_per_mol": 8}

**C12H13NO2 (±1 kJ/mol)**

{"isomer": "C#Cc1ccc2c(c1)[C@H](O)C[C@H](O)CN2", "delta_h_relative_to_the_lowest_isomer_listed_kj_per_mol": 0}
{"isomer": "C#Cc1ccc2c(c1)[C@H](O)C[C@@H](O)CN2", "delta_h_relative_to_the_lowest_isomer_listed_kj_per_mol": 1}

**C10H10BClO4 (±1.1 kJ/mol)**

{"isomer": "O=C1OC[C@H](B(O)O)[C@H]1c1ccc(Cl)cc1", "delta_h_relative_to_the_lowest_isomer_listed_kj_per_mol": 0}
{"isomer": "O=C1OC[C@H](B(O)O)[C@@H]1c1ccc(Cl)cc1", "delta_h_relative_to_the_lowest_isomer_listed_kj_per_mol": 10}

**C13H25BrFNOSi (±1.2 kJ/mol)**

{"isomer": "CC(C)(Br)[C@]1(C(N)=O)CCC[C@H]([Si](C)(C)CF)C1", "delta_h_relative_to_the_lowest_isomer_listed_kj_per_mol": 0}
{"isomer": "CC(C)(Br)[C@]1(C(N)=O)CCC[C@@H]([Si](C)(C)CF)C1", "delta_h_relative_to_the_lowest_isomer_listed_kj_per_mol": 15}

**C6H8 (±1.2 kJ/mol)**

{"isomer": "C1=CCC=CC1", "delta_h_relative_to_the_lowest_isomer_listed_kj_per_mol": 0}
{"isomer": "CC1C=CC=C1", "delta_h_relative_to_the_lowest_isomer_listed_kj_per_mol": 3}
{"isomer": "C=CC(=C)C=C", "delta_h_relative_to_the_lowest_isomer_listed_kj_per_mol": 75}
{"isomer": "C=CC1=CCC1", "delta_h_relative_to_the_lowest_isomer_listed_kj_per_mol": 102}
{"isomer": "C=C[C@H]1C=CC1", "delta_h_relative_to_the_lowest_isomer_listed_kj_per_mol": 128}
{"isomer": "C#C[C@H]1C[C@@H]1C", "delta_h_relative_to_the_lowest_isomer_listed_kj_per_mol": 158}
{"isomer": "C=C(C)C1=CC1", "delta_h_relative_to_the_lowest_isomer_listed_kj_per_mol": 190}
{"isomer": "C=C(C)C1C=C1", "delta_h_relative_to_the_lowest_isomer_listed_kj_per_mol": 211}
{"isomer": "C=CCC1=CC1", "delta_h_relative_to_the_lowest_isomer_listed_kj_per_mol": 220}
{"isomer": "C=CCC1C=C1", "delta_h_relative_to_the_lowest_isomer_listed_kj_per_mol": 229}
{"isomer": "C1=C(C2CC2)C1", "delta_h_relative_to_the_lowest_isomer_listed_kj_per_mol": 243}
{"isomer": "C1=CC1C1CC1", "delta_h_relative_to_the_lowest_isomer_listed_kj_per_mol": 254}

**C7H7NO4 (±0.9 kJ/mol)**

{"isomer": "N#CC[C@H](O)/C=C\\C(=O)C(=O)O", "delta_h_relative_to_the_lowest_isomer_listed_kj_per_mol": 0}
{"isomer": "N#CC[C@H](O)/C=C/C(=O)C(=O)O", "delta_h_relative_to_the_lowest_isomer_listed_kj_per_mol": 1}

**C12H17F3N4 (±1.2 kJ/mol)**

{"isomer": "CC/C(=C\\c1cnc(C(F)(F)F)c(N(C)C)n1)CN", "delta_h_relative_to_the_lowest_isomer_listed_kj_per_mol": 0}
{"isomer": "CC/C(=C/c1cnc(C(F)(F)F)c(N(C)C)n1)CN", "delta_h_relative_to_the_lowest_isomer_listed_kj_per_mol": 5}